Calculated positions (Å), a relaxed molecule. Atoms in no particular order

atom x y z
C1 -0.946 -3.164 -0.285
C2 1.358 -0.687 2.394
H3 0.512 3.804 -0.707
H4 1.249 -1.040 3.413
H5 -0.832 -3.525 0.734
C6 -0.240 3.087 -1.037
H7 -0.081 -3.445 -0.881
C8 0.216 1.691 -0.791
H9 -1.171 3.301 -0.516
P10 0.134 -0.851 0.119
S11 -0.426 3.421 -2.815
H12 1.445 0.399 2.390
O13 0.177 -1.092 1.690
H14 -1.292 2.430 -3.054
H15 2.239 -1.125 1.931
H16 1.169 1.397 -1.218
O17 -1.104 -1.737 -0.286
H18 -1.850 -3.571 -0.724
H19 -1.463 1.039 0.313
C20 -0.500 0.786 -0.116
O21 1.405 -1.119 -0.552

Bonds of each atom but hydrogen, with their lengths:
C1: H5 1.087, H7 1.087, O17 1.436, H18 1.084
C2: H4 1.084, H12 1.089, O13 1.433, H15 1.087
C6: H3 1.090, C8 1.489, H9 1.088, S11 1.819
C8: C6 1.489, H16 1.085, C20 1.337
P10: O13 1.590, O17 1.575, C20 1.771, O21 1.462
S11: C6 1.819, H14 1.338
O13: C2 1.433, P10 1.590
O17: C1 1.436, P10 1.575
C20: C8 1.337, P10 1.771, H19 1.084
O21: P10 1.462

Double bonds: C8=C20, P10=O21

SMILES: COP(=O)(/C=C/CS)OC

Atoms in the order of the SMILES: C1, O17, P10, O21, C20, C8, C6, S11, O13, C2